## Calculated geometry (isolated molecules, Å, at the energy minimum)

### CC[C@H]1C(=O)N[C@H]1C(=O)O, C6H9NO3

Rotational constants (GHz): 1.895, 1.106, 0.825

19
CC[C@H]1C(=O)N[C@H]1C(=O)O
O 2.28 -0.97 -1.23
H 0.29 0.01 -2.42
H 0.56 -0.16 1.37
C 1.82 0.26 -0.96
C 0.39 0.41 -1.41
H -1.46 -0.67 -0.87
C -1.36 -1.01 1.85
H -1.01 -1.48 2.77
H -2.11 -1.65 1.40
H 0.29 2.64 -1.40
O -1.76 2.03 0.46
H -1.83 -0.06 2.10
N -0.15 1.75 -1.23
O 2.48 1.12 -0.42
C -1.03 1.39 -0.24
C -0.67 -0.10 -0.39
C -0.20 -0.78 0.89
H 3.19 -1.00 -0.90
H 0.28 -1.73 0.63

### CC(=O)OOC(=O)CBr, C4H5BrO4

Rotational constants (GHz): 4.329, 0.411, 0.408

14
CC(=O)OOC(=O)CBr
O 0.38 -1.08 0.37
H -0.86 2.56 1.44
Br -1.55 -2.98 -2.54
O -1.45 -0.37 -0.79
O 1.10 1.25 -0.38
H 0.32 2.02 2.64
C -0.07 -2.21 -1.59
C 0.55 1.19 0.68
H 0.43 -3.00 -1.05
O 0.10 0.01 1.24
H 0.60 -1.77 -2.32
H 0.80 3.17 1.36
C -0.53 -1.11 -0.67
C 0.18 2.31 1.60

### CS/C=N\OC(=O)CCC(C)=O, C7H11NO3S

Rotational constants (GHz): 2.303, 0.298, 0.289

23
CS/C=N\OC(=O)CCC(C)=O
H 2.65 2.00 4.99
O 0.38 0.57 -2.84
H -1.17 -1.46 -4.69
H 1.00 1.61 5.49
H -1.05 -2.18 -2.09
C -0.56 -0.49 -0.03
C 0.45 -1.30 -0.80
H -2.28 -0.53 -3.69
H -1.19 0.32 -4.82
C -1.29 -0.53 -4.14
S 1.48 1.00 3.20
H 1.36 -0.72 -0.88
C -0.10 -1.66 -2.17
O -1.69 -0.28 -0.36
C -0.22 1.17 2.92
C -0.27 -0.43 -3.04
H 0.59 -2.33 -2.69
H 0.68 -2.20 -0.22
H 1.32 3.05 4.48
H -0.81 1.74 3.63
O 0.01 -0.05 1.13
C 1.61 2.02 4.69
N -0.88 0.67 1.95

### COC(=O)/C=C(/C)NC(C)=O, C7H11NO3

Rotational constants (GHz): 2.242, 0.571, 0.459

22
COC(=O)/C=C(/C)NC(C)=O
C 0.71 -0.75 0.58
N 1.03 0.21 -0.37
C -0.57 -0.90 0.98
H -4.83 -0.13 1.08
H -0.81 -1.65 1.71
H 1.44 2.34 -1.73
C -3.98 0.27 0.54
H 0.22 0.74 -0.69
C 2.19 1.59 -1.96
C 2.26 0.51 -0.91
C 1.80 -1.60 1.15
H 2.30 -2.16 0.37
H 1.93 1.13 -2.91
H 3.17 2.05 -2.06
H 1.36 -2.28 1.88
C -1.68 -0.11 0.46
O 3.30 -0.03 -0.59
O -2.85 -0.47 1.01
H -3.85 1.33 0.75
H 2.56 -0.99 1.63
O -1.60 0.78 -0.37
H -4.10 0.14 -0.53

### CN(CS(C)(=O)=O)C(=O)CS, C5H11NO3S2

Rotational constants (GHz): 1.493, 0.500, 0.497

22
CN(CS(C)(=O)=O)C(=O)CS
H -2.95 -1.58 0.31
H -0.02 -0.54 -2.11
N 0.56 0.57 -0.45
C -1.93 -1.37 0.01
H 1.06 -1.81 2.43
H 0.49 1.81 1.24
H -0.40 1.20 -2.21
S 1.35 -0.54 2.71
O 1.21 -1.60 -0.51
C 0.59 1.89 0.16
S -2.03 0.05 -1.03
H 2.61 0.78 1.20
C 2.24 -0.24 1.15
H 3.07 -0.93 1.06
H -1.51 -2.19 -0.56
O -2.78 -0.27 -2.21
O -2.43 1.17 -0.22
C -0.34 0.33 -1.55
C 1.30 -0.48 -0.02
H -1.32 -1.13 0.88
H -0.27 2.45 -0.19
H 1.50 2.43 -0.09